Relaxed molecules, calculated positions (Å). Atoms in no particular order

atom x y z
C1 -1.35 -0.04 0.78
H2 0.14 2.25 0.90
H3 3.06 -2.88 2.05
C4 0.11 0.40 -1.22
H5 -1.59 -1.03 0.39
H6 -0.18 -0.57 -1.62
C7 2.46 -2.04 0.17
H8 -3.14 1.42 -0.68
H9 1.47 -2.06 2.07
C10 -2.28 1.06 -1.25
H11 3.13 -2.56 -0.50
H12 -1.55 2.71 0.77
C13 -1.05 0.94 -0.36
H14 -0.45 3.01 -0.58
C15 -0.70 2.31 0.22
H16 -0.48 -0.14 1.44
C17 1.42 0.27 -0.50
C18 1.95 -0.88 -0.17
C19 2.15 -2.68 1.48
H20 -2.19 0.32 1.38
H21 -2.55 0.09 -1.68
H22 -2.10 1.76 -2.07
F23 1.53 -3.91 1.27
H24 0.24 1.08 -2.07
H25 1.95 1.17 -0.22

Bonds of each atom but hydrogen, with their lengths:
C1: H5 1.09, C13 1.53, H16 1.10, H20 1.09
C4: H6 1.09, C13 1.54, C17 1.50, H24 1.10
C7: H11 1.08, C18 1.31, C19 1.49
C10: H8 1.09, C13 1.52, H21 1.09, H22 1.09
C13: C1 1.53, C4 1.54, C10 1.52, C15 1.53
C15: H2 1.08, H12 1.09, C13 1.53, H14 1.09
C17: C4 1.50, C18 1.31, H25 1.08
C18: C7 1.31, C17 1.31
C19: H3 1.09, C7 1.49, H9 1.09, F23 1.39
F23: C19 1.39

Double bonds: C7=C18, C17=C18

SMILES: CC(C)(C)CC=C=CCF

Atoms in the order of the SMILES: C10, C13, C1, C15, C4, C17, C18, C7, C19, F23

---

atom x y z
H1 -1.03 0.68 -1.52
C2 1.53 0.17 0.14
Cl3 -2.12 1.41 1.75
H4 -0.58 -0.34 2.02
H5 1.62 -0.74 0.73
C6 -1.12 -1.18 -0.48
H7 0.24 1.92 0.14
H8 1.39 0.63 -2.00
H9 0.09 1.22 2.50
H10 2.42 0.76 0.27
H11 -2.06 -0.99 0.02
C12 1.06 -0.14 -1.30
H13 1.28 -1.12 -1.71
C14 -0.47 0.71 1.73
H15 -0.50 -1.83 0.14
C16 -0.40 0.10 -0.85
C17 0.16 0.86 0.38
Cl18 -1.50 -2.12 -1.95

Bonds of each atom but hydrogen, with their lengths:
C2: H5 1.09, H10 1.08, C12 1.55, C17 1.55
Cl3: C14 1.79
C6: H11 1.08, H15 1.09, C16 1.51, Cl18 1.79
C12: C2 1.55, H8 1.09, H13 1.08, C16 1.55
C14: Cl3 1.79, H4 1.09, H9 1.08, C17 1.50
C16: H1 1.09, C6 1.51, C12 1.55, C17 1.55
C17: C2 1.55, H7 1.09, C14 1.50, C16 1.55
Cl18: C6 1.79

SMILES: ClC[C@H]1CC[C@H]1CCl

Atoms in the order of the SMILES: Cl3, C14, C17, C2, C12, C16, C6, Cl18

---

atom x y z
H1 -3.02 -1.13 3.75
H2 1.08 0.11 2.94
C3 0.90 1.74 -1.55
C4 0.69 0.36 -1.57
N5 1.54 0.10 -3.85
C6 0.58 -0.32 -0.36
O7 -0.84 -0.39 2.63
H8 0.64 -1.46 -2.67
H9 1.01 2.26 -2.49
C10 -3.03 -1.23 2.67
C11 0.57 -0.38 -2.87
H12 -3.61 -2.09 2.37
H13 0.86 -1.42 2.06
H14 0.93 2.26 1.80
H15 2.48 -0.12 -3.54
C16 0.98 2.42 -0.34
H17 1.14 3.49 -0.34
H18 1.41 -0.36 -4.74
O19 -1.24 -2.25 1.43
C20 0.86 1.73 0.86
H21 -3.46 -0.32 2.26
H22 -0.42 -0.21 -3.29
H23 0.42 -1.39 -0.36
C24 0.52 -0.39 2.16
C25 0.65 0.35 0.86
C26 -1.62 -1.38 2.16

Bonds of each atom but hydrogen, with their lengths:
C3: C4 1.40, H9 1.08, C16 1.39
C4: C3 1.40, C6 1.39, C11 1.50
N5: C11 1.46, H15 1.01, H18 1.01
C6: C4 1.39, H23 1.08, C25 1.39
O7: C24 1.44, C26 1.35
C10: H1 1.08, H12 1.08, H21 1.09, C26 1.51
C11: C4 1.50, N5 1.46, H8 1.10, H22 1.09
C16: C3 1.39, H17 1.08, C20 1.39
O19: C26 1.20
C20: H14 1.08, C16 1.39, C25 1.40
C24: H2 1.08, O7 1.44, H13 1.09, C25 1.50
C25: C6 1.39, C20 1.40, C24 1.50
C26: O7 1.35, C10 1.51, O19 1.20

Double bond: O19=C26
Aromatic bonds: C3:C4, C3:C16, C4:C6, C6:C25, C16:C20, C20:C25

SMILES: CC(=O)OCc1cccc(CN)c1

Atoms in the order of the SMILES: C10, C26, O19, O7, C24, C25, C20, C16, C3, C4, C11, N5, C6

---

atom x y z
H1 -0.45 -2.83 -2.20
H2 -1.44 -1.13 -0.15
C3 0.30 1.63 1.26
H4 0.64 -1.59 1.16
C5 0.48 0.50 0.88
O6 0.57 -0.33 -2.47
O7 -1.46 0.31 -2.03
H8 1.61 -0.94 -0.16
O9 0.01 -3.56 -0.38
N10 -0.45 -0.33 -1.80
C11 0.66 -0.85 0.36
H12 1.06 3.51 1.81
C13 -0.45 -1.24 -0.61
H14 -0.38 3.00 2.70
C15 0.10 2.99 1.73
H16 -0.52 3.55 1.03
C17 -0.28 -2.67 -1.12

Bonds of each atom but hydrogen, with their lengths:
C3: C5 1.21, C15 1.45
C5: C3 1.21, C11 1.46
O6: N10 1.22
O7: N10 1.22
O9: C17 1.19
N10: O6 1.22, O7 1.22, C13 1.50
C11: H4 1.09, C5 1.46, H8 1.09, C13 1.52
C13: H2 1.10, N10 1.50, C11 1.52, C17 1.53
C15: C3 1.45, H12 1.09, H14 1.08, H16 1.09
C17: H1 1.10, O9 1.19, C13 1.53

Double bonds: O7=N10, O9=C17
Triple bond: C3#C5

C13 [C@H]: H2, C17, N10 anticlockwise seen from C11

SMILES: CC#CC[C@H](C=O)[N+](=O)[O-]

Atoms in the order of the SMILES: C15, C3, C5, C11, C13, C17, O9, N10, O7, O6

---

atom x y z
H1 -0.15 -0.87 -1.58
C2 2.24 -1.20 0.61
C3 2.09 1.83 0.33
H4 -4.47 0.21 0.40
H5 2.05 -2.17 0.14
H6 -2.61 -0.84 -0.90
H7 3.29 -1.16 0.90
C8 -3.35 -0.96 1.72
H9 -0.85 1.10 0.66
C10 0.00 0.07 -1.04
C11 -3.24 -1.90 2.46
H12 3.92 0.19 -1.82
H13 -0.82 -0.65 0.83
H14 1.80 2.67 -0.31
C15 -1.00 0.16 0.11
H16 -2.65 0.91 -1.04
H17 2.72 -0.83 -2.61
C18 -2.45 0.09 -0.35
H19 2.63 0.93 -2.76
H20 3.14 1.96 0.59
Si21 1.80 0.20 -0.54
H22 -0.22 0.86 -1.77
C23 -3.45 0.17 0.80
H24 1.65 -1.16 1.53
H25 -3.15 -2.73 3.12
H26 1.51 1.90 1.25
C27 2.87 0.12 -2.07
H28 -3.30 1.10 1.36

Bonds of each atom but hydrogen, with their lengths:
C2: H5 1.09, H7 1.09, Si21 1.86, H24 1.09
C3: H14 1.10, H20 1.09, Si21 1.87, H26 1.09
C8: C11 1.20, C23 1.46
C10: H1 1.09, C15 1.53, Si21 1.87, H22 1.10
C11: C8 1.20, H25 1.06
C15: H9 1.10, C10 1.53, H13 1.10, C18 1.52
C18: H6 1.09, C15 1.52, H16 1.09, C23 1.53
Si21: C2 1.86, C3 1.87, C10 1.87, C27 1.87
C23: H4 1.10, C8 1.46, C18 1.53, H28 1.10
C27: H12 1.08, H17 1.10, H19 1.09, Si21 1.87

Triple bond: C8#C11

SMILES: C#CCCCC[Si](C)(C)C

Atoms in the order of the SMILES: C11, C8, C23, C18, C15, C10, Si21, C3, C2, C27

---

atom x y z
O1 -2.76 -1.83 -0.08
H2 1.11 4.26 -0.73
O3 -0.92 2.94 1.17
C4 -0.44 -0.92 -0.58
H5 -0.65 1.68 -1.58
C6 0.17 -3.10 0.63
H7 3.47 -3.75 0.51
C8 -0.37 2.96 0.09
H9 0.22 0.41 1.06
H10 0.98 1.67 -0.95
C11 -0.07 1.68 -0.66
H12 -0.27 5.09 0.02
H13 -0.84 -3.35 0.91
C14 -1.89 -1.00 -0.06
H15 1.28 -4.81 1.50
C16 0.48 -1.99 -0.10
H17 -2.42 0.76 1.09
C18 1.31 -3.89 0.94
N19 -1.82 0.27 0.45
H20 -0.40 -0.80 -1.66
H21 -0.42 4.31 -1.57
C22 0.03 4.24 -0.58
C23 2.47 -3.37 0.43
C24 -0.40 0.45 0.16
S25 2.17 -1.91 -0.42

Bonds of each atom but hydrogen, with their lengths:
O1: C14 1.20
O3: C8 1.21
C4: C14 1.54, C16 1.49, H20 1.09, C24 1.56
C6: H13 1.08, C16 1.36, C18 1.42
C8: O3 1.21, C11 1.51, C22 1.50
C11: H5 1.09, C8 1.51, H10 1.09, C24 1.51
C14: O1 1.20, C4 1.54, N19 1.37
C16: C4 1.49, C6 1.36, S25 1.72
C18: C6 1.42, H15 1.08, C23 1.37
N19: C14 1.37, H17 1.00, C24 1.46
C22: H2 1.09, C8 1.50, H12 1.08, H21 1.09
C23: H7 1.07, C18 1.37, S25 1.72
C24: C4 1.56, H9 1.09, C11 1.51, N19 1.46
S25: C16 1.72, C23 1.72

Double bonds: O1=C14, O3=C8
Aromatic bonds: C6:C16, C6:C18, C16:S25, C18:C23, C23:S25

SMILES: CC(=O)C[C@H]1NC(=O)[C@@H]1c1cccs1

Atoms in the order of the SMILES: C22, C8, O3, C11, C24, N19, C14, O1, C4, C16, C6, C18, C23, S25

---

atom x y z
H1 4.15 0.09 0.32
O2 0.20 -0.12 -1.95
H3 -1.21 -0.59 1.61
H4 1.97 -2.02 0.65
Si5 2.71 0.36 0.50
C6 1.71 -1.17 0.02
H7 -0.58 -2.25 1.57
O8 -2.77 1.50 0.66
C9 -1.88 -0.20 -0.79
C10 -0.32 -1.20 1.45
H11 0.40 -0.93 2.23
N12 -1.59 2.16 -1.16
C13 -2.13 1.23 -0.34
H14 1.92 -1.44 -1.01
H15 -1.62 3.12 -0.87
H16 2.45 0.67 1.92
H17 -2.38 -0.86 -0.09
C18 -0.38 -0.44 -0.91
H19 -2.29 -0.34 -1.78
H20 -0.92 1.88 -1.86
N21 0.27 -0.94 0.15
H22 2.30 1.50 -0.33

Bonds of each atom but hydrogen, with their lengths:
O2: C18 1.23
Si5: H1 1.48, C6 1.89, H16 1.48, H22 1.47
C6: H4 1.09, Si5 1.89, H14 1.09, N21 1.46
O8: C13 1.22
C9: C13 1.52, H17 1.08, C18 1.52, H19 1.08
C10: H3 1.09, H7 1.09, H11 1.10, N21 1.45
N12: C13 1.35, H15 1.00, H20 1.01
C13: O8 1.22, C9 1.52, N12 1.35
C18: O2 1.23, C9 1.52, N21 1.34
N21: C6 1.46, C10 1.45, C18 1.34

Double bonds: O2=C18, O8=C13

SMILES: CN(C[SiH3])C(=O)CC(N)=O

Atoms in the order of the SMILES: C10, N21, C6, Si5, C18, O2, C9, C13, N12, O8

---

atom x y z
H1 4.55 -0.70 -0.94
C2 1.83 -0.17 -0.77
H3 -0.57 2.09 -0.91
H4 4.47 -1.76 -2.44
C5 -2.44 1.87 1.63
H6 0.56 1.85 0.42
C7 -2.63 -0.42 -0.38
H8 -1.47 -1.15 2.57
C9 3.96 -1.35 -1.57
H10 1.97 -1.52 -2.47
H11 -2.90 2.56 0.92
H12 -0.10 -1.39 1.49
O13 3.13 -2.27 -0.86
H14 -3.07 0.23 -1.13
C15 -0.12 1.33 -0.27
C16 0.64 0.33 -1.08
H17 -1.79 2.45 2.29
H18 -2.10 -1.22 -0.91
H19 0.14 -0.05 -1.97
H20 -3.44 -0.88 0.18
C21 -0.71 -0.64 1.99
H22 -0.07 -0.10 2.69
H23 2.36 0.16 0.11
H24 -3.23 1.44 2.25
C25 2.51 -1.20 -1.59
Si26 -1.48 0.52 0.75

Bonds of each atom but hydrogen, with their lengths:
C2: C16 1.33, H23 1.08, C25 1.48
C5: H11 1.09, H17 1.09, H24 1.09, Si26 1.88
C7: H14 1.09, H18 1.10, H20 1.09, Si26 1.87
C9: H1 1.08, H4 1.09, O13 1.43, C25 1.46
O13: C9 1.43, C25 1.44
C15: H3 1.09, H6 1.10, C16 1.49, Si26 1.88
C16: C2 1.33, C15 1.49, H19 1.09
C21: H8 1.08, H12 1.09, H22 1.09, Si26 1.86
C25: C2 1.48, C9 1.46, H10 1.08, O13 1.44
Si26: C5 1.88, C7 1.87, C15 1.88, C21 1.86

Double bond: C2=C16

C16=C2 E: C15 and C25 on opposite sides

SMILES: C[Si](C)(C)C/C=C/[C@H]1CO1

Atoms in the order of the SMILES: C5, Si26, C7, C21, C15, C16, C2, C25, C9, O13